Conformers, calculated (isolated molecules, atoms numbered as in the SMILES, hydrogens last, machine-learned potential, ±0.4 kJ/mol)

CC/C=C/C=C/C=C/C#N:

conformer: shape | energy above the lowest (kJ/mol)
1: C1-C2-C3-C4 118°; C3-C4-C5-C6 -180°; C5-C6-C7-C8 180° | 0.0
2: C1-C2-C3-C4 0°; C3-C4-C5-C6 -180°; C5-C6-C7-C8 -180° | 0.2
3: C1-C2-C3-C4 -120°; C3-C4-C5-C6 27°; C5-C6-C7-C8 180° | 13.2
4: C1-C2-C3-C4 119°; C3-C4-C5-C6 27°; C5-C6-C7-C8 180° | 13.3
5: C1-C2-C3-C4 119°; C3-C4-C5-C6 32°; C5-C6-C7-C8 28° | 26.8

CC/C=C/C=C\C=C/C#N:

1: C1-C2-C3-C4 118°; C3-C4-C5-C6 180°; C5-C6-C7-C8 180° | 0.0
2: C1-C2-C3-C4 0°; C3-C4-C5-C6 180°; C5-C6-C7-C8 180° | 0.1
3: C1-C2-C3-C4 -120°; C3-C4-C5-C6 -43°; C5-C6-C7-C8 173° | 12.3
4: C1-C2-C3-C4 117°; C3-C4-C5-C6 -43°; C5-C6-C7-C8 173° | 12.5
5: C1-C2-C3-C4 -2°; C3-C4-C5-C6 -176°; C5-C6-C7-C8 46° | 15.6